# Vibrations of CN(C)[C@H]1C(=O)NC(=O)[C@@H]1S(C)(=O)=O, C7H12N2O4S, computed (gas phase, harmonic)

Vibrational wavenumbers, cm⁻¹: 34, 55, 87, 124, 135, 153, 177, 191, 236, 241, 254, 269, 279, 349, 356, 384, 420, 452, 491, 527, 564, 621, 632, 664, 688, 739, 775, 852, 879, 905, 953, 985, 990, 1055, 1069, 1090, 1124, 1178, 1188, 1196, 1202, 1214, 1254, 1290, 1318, 1356, 1360, 1379, 1382, 1401, 1448, 1456, 1466, 1476, 1490, 1503, 1515, 1529, 1796, 1840, 2970, 3005, 3063, 3076, 3090, 3092, 3119, 3125, 3130, 3169, 3185, 3615
Zero-point energy: 536.4 kJ/mol
Entropy at 298.15 K (vibrations below 60 cm^-1 counted as 60): 495.0 J/(mol K)
Rotational constants (GHz): 0.945, 0.521, 0.442